Calculated proton affinities (isolated molecules, 298.15 K, from a machine-learned potential, ±0.5 kcal/mol):

COc1ccc(CCC(Cl)N(C)C)cc1:

ion formed	atom	proton affinity (kcal/mol)
COc1ccc(CCC(Cl)[NH+](C)C)cc1	N	227.2
C[OH+]c1ccc(CCC(Cl)N(C)C)cc1	O	188.8

CP(C)C(Cl)CCO:

ion formed	atom	proton affinity (kcal/mol)
C[PH+](C)C(Cl)CCO	P	228.5